Relaxed molecules, computed positions (nm). Atoms in no particular order

atom	x (nm)	y (nm)	z (nm)
H1	0.0094	0.1243	-0.2182
O2	-0.0156	-0.2799	-0.0925
H3	-0.1157	0.1409	0.2086
H4	0.1982	0.2849	-0.2274
H5	-0.0889	-0.3818	0.1927
C6	0.0604	0.1439	-0.1247
C7	-0.0213	-0.2664	0.0269
C8	-0.0649	-0.0343	0.0008
H9	0.2575	0.2257	-0.0658
H10	0.0407	0.2924	0.0394
H11	-0.1114	-0.0695	-0.0915
H12	-0.0207	0.3513	-0.1214
H13	0.1325	-0.0521	-0.0783
Si14	-0.1848	0.0790	0.0936
C15	0.0712	0.0256	-0.0322
H16	0.1207	0.0562	0.0603
H17	0.0842	-0.3521	0.1904
H18	-0.2972	-0.0032	0.1419
C19	0.0428	0.2822	-0.0681
C20	-0.0017	-0.3755	0.1280
C21	0.1733	0.2424	-0.1314
O22	-0.0467	-0.1488	0.0881
H23	0.0142	-0.4697	0.0767
H24	-0.2363	0.1846	0.0045

Bonds of each atom but hydrogen, with their lengths:
O2: C7 0.1203
C6: H1 0.1083, C15 0.1506, C19 0.1505, C21 0.1500
C7: O2 0.1203, C20 0.1500, O22 0.1350
C8: H11 0.1092, Si14 0.1893, C15 0.1523, O22 0.1451
Si14: H3 0.1478, C8 0.1893, H18 0.1474, H24 0.1475
C15: C6 0.1506, C8 0.1523, H13 0.1092, H16 0.1093
C19: C6 0.1505, H10 0.1080, H12 0.1079, C21 0.1504
C20: H5 0.1088, C7 0.1500, H17 0.1087, H23 0.1084
C21: H4 0.1079, C6 0.1500, H9 0.1080, C19 0.1504
O22: C7 0.1350, C8 0.1451

Double bond: O2=C7

SMILES: CC(=O)O[C@@H]([SiH3])CC1CC1

Atoms in the order of the SMILES: C20, C7, O2, O22, C8, Si14, C15, C6, C19, C21


atom	x (nm)	y (nm)	z (nm)
H1	0.1536	-0.2173	0.2464
H2	0.1691	-0.0004	0.3239
H3	0.0925	-0.3965	0.1067
C4	0.0182	0.2276	0.1241
C5	0.0897	0.1755	0.2312
H6	-0.0959	0.3761	-0.3450
C7	-0.0279	0.1400	0.0270
C8	-0.0054	0.0039	0.0338
O9	-0.0103	-0.2813	-0.0340
C10	-0.1440	0.3090	-0.2748
O11	0.0670	0.3086	-0.1584
C12	0.0635	-0.2956	0.0823
H13	0.1271	0.2418	0.3078
C14	0.0663	-0.0490	0.1419
O15	-0.1056	0.1861	-0.0790
F16	0.0771	-0.4560	-0.1404
F17	-0.1052	-0.3640	-0.2087
C18	0.0959	-0.1912	0.1586
F19	-0.1039	-0.4829	-0.0291
H20	-0.0006	0.3334	0.1151
H21	-0.1784	0.2193	-0.3258
C22	-0.0350	-0.3951	-0.1018
H23	-0.2308	0.3569	-0.2301
C24	-0.0465	0.2714	-0.1675
C25	0.1134	0.0391	0.2400
H26	-0.0441	-0.0593	-0.0445

Bonds of each atom but hydrogen, with their lengths:
C4: C5 0.1389, C7 0.1387, H20 0.1078
C5: C4 0.1389, H13 0.1080, C25 0.1387
C7: C4 0.1387, C8 0.1381, O15 0.1393
C8: C7 0.1381, C14 0.1401, H26 0.1078
O9: C12 0.1385, C22 0.1347
C10: H6 0.1084, H21 0.1088, H23 0.1088, C24 0.1498
O11: C24 0.1198
C12: H3 0.1078, O9 0.1385, C18 0.1333
C14: C8 0.1401, C18 0.1462, C25 0.1400
O15: C7 0.1393, C24 0.1364
F16: C22 0.1333
F17: C22 0.1316
C18: H1 0.1083, C12 0.1333, C14 0.1462
F19: C22 0.1332
C22: O9 0.1347, F16 0.1333, F17 0.1316, F19 0.1332
C24: C10 0.1498, O11 0.1198, O15 0.1364
C25: H2 0.1082, C5 0.1387, C14 0.1400

Double bonds: O11=C24, C12=C18
Aromatic bonds: C4:C5, C4:C7, C5:C25, C7:C8, C8:C14, C14:C25

SMILES: CC(=O)Oc1cccc(/C=C\OC(F)(F)F)c1

Atoms in the order of the SMILES: C10, C24, O11, O15, C7, C4, C5, C25, C14, C18, C12, O9, C22, F17, F16, F19, C8


atom	x (nm)	y (nm)	z (nm)
H1	0.1408	-0.0880	0.0264
H2	0.1448	0.3052	0.0121
C3	0.2231	-0.0853	-0.0447
H4	-0.1605	-0.2719	0.2943
C5	0.2027	0.0180	-0.1558
C6	-0.0537	0.2132	0.1412
O7	-0.1611	0.1744	0.2142
H8	-0.0176	0.0393	0.0295
H9	0.3087	0.0801	-0.3331
H10	0.0770	-0.1049	-0.2807
H11	-0.3449	-0.3086	0.1336
C12	0.1271	0.2015	-0.0172
C13	-0.3111	0.0271	0.1009
C14	-0.2025	-0.1884	0.2401
H15	0.2330	-0.1846	-0.0886
H16	-0.3515	0.1123	0.0482
C17	0.3194	0.0065	-0.2535
C18	-0.2077	0.0456	0.1912
C19	0.0130	0.1403	0.0506
H20	-0.0153	-0.0040	-0.1696
H21	0.4133	0.0260	-0.2019
H22	0.3233	-0.0931	-0.2978
H23	-0.0259	0.3149	0.1652
H24	0.3146	-0.0629	0.0101
C25	-0.3063	-0.2090	0.1497
H26	0.0613	0.0684	-0.3108
H27	-0.4415	-0.1169	0.0106
C28	-0.3605	-0.1013	0.0805
C29	0.0731	-0.0069	-0.2329
N30	0.2089	0.1555	-0.1037
C31	-0.1525	-0.0604	0.2614
H32	-0.0718	-0.0421	0.3309

Bonds of each atom but hydrogen, with their lengths:
C3: H1 0.1088, C5 0.1531, H15 0.1090, H24 0.1090
C5: C3 0.1531, C17 0.1526, C29 0.1528, N30 0.1472
C6: O7 0.1355, C19 0.1341, H23 0.1081
O7: C6 0.1355, C18 0.1389
C12: H2 0.1092, C19 0.1462, N30 0.1276
C13: H16 0.1080, C18 0.1385, C28 0.1391
C14: H4 0.1080, C25 0.1392, C31 0.1391
C17: C5 0.1526, H9 0.1089, H21 0.1089, H22 0.1091
C18: O7 0.1389, C13 0.1385, C31 0.1386
C19: C6 0.1341, H8 0.1076, C12 0.1462
C25: H11 0.1080, C14 0.1392, C28 0.1390
C28: C13 0.1391, C25 0.1390, H27 0.1081
C29: C5 0.1528, H10 0.1091, H20 0.1088, H26 0.1090
N30: C5 0.1472, C12 0.1276
C31: C14 0.1391, C18 0.1386, H32 0.1081

Double bonds: C6=C19, C12=N30
Aromatic bonds: C13:C18, C13:C28, C14:C25, C14:C31, C18:C31, C25:C28

SMILES: CC(C)(C)/N=C\C=C\Oc1ccccc1

Atoms in the order of the SMILES: C29, C5, C17, C3, N30, C12, C19, C6, O7, C18, C13, C28, C25, C14, C31


atom	x (nm)	y (nm)	z (nm)
H1	0.1552	0.0993	0.3037
H2	0.1723	-0.0960	0.1539
C3	-0.1502	0.0215	-0.2592
C4	0.0094	-0.0813	-0.1495
H5	0.0611	0.2406	0.2560
H6	-0.1277	-0.0831	-0.4482
H7	-0.2295	0.0935	-0.2665
C8	-0.0970	-0.0675	-0.3463
C9	-0.0949	0.0179	0.2164
H10	-0.0123	0.1228	0.0495
C11	0.0940	-0.1129	-0.0366
H12	-0.0616	-0.0428	0.3007
H13	0.0718	-0.2125	-0.3112
H14	0.1585	-0.1979	-0.0554
C15	0.1022	-0.0528	0.0830
H16	-0.1503	0.1031	0.2558
C17	0.0068	-0.1349	-0.2750
C18	0.0250	0.0654	0.1340
O19	-0.0873	0.0148	-0.1389
H20	-0.1623	-0.0422	0.1556
C21	0.1160	0.1545	0.2181
H22	0.2006	0.1907	0.1598

Bonds of each atom but hydrogen, with their lengths:
C3: H7 0.1074, C8 0.1354, O19 0.1359
C4: C11 0.1446, C17 0.1365, O19 0.1367
C8: C3 0.1354, H6 0.1076, C17 0.1428
C9: H12 0.1091, H16 0.1090, C18 0.1530, H20 0.1089
C11: C4 0.1446, H14 0.1083, C15 0.1341
C15: H2 0.1087, C11 0.1341, C18 0.1501
C17: C4 0.1365, C8 0.1428, H13 0.1075
C18: C9 0.1530, H10 0.1087, C15 0.1501, C21 0.1526
O19: C3 0.1359, C4 0.1367
C21: H1 0.1091, H5 0.1089, C18 0.1526, H22 0.1089

Double bond: C11=C15
Aromatic bonds: C3:C8, C3:O19, C4:C17, C4:O19, C8:C17

SMILES: CC(C)/C=C\c1ccco1

Atoms in the order of the SMILES: C21, C18, C9, C15, C11, C4, C17, C8, C3, O19


atom	x (nm)	y (nm)	z (nm)
C1	-0.2377	-0.0729	0.0557
H2	-0.1762	-0.0504	-0.4519
H3	0.0153	0.0450	-0.1514
O4	-0.0582	0.0321	0.2264
O5	-0.3012	-0.1749	-0.0216
H6	0.3990	0.0500	0.1646
C7	0.2231	0.0111	0.0277
C8	-0.0800	-0.0005	-0.1271
C9	-0.2395	-0.2113	0.1023
H10	-0.1496	-0.2707	0.0923
C11	-0.1165	-0.0215	-0.3666
H12	0.0926	0.1844	-0.0005
H13	0.3635	0.1773	0.0465
H14	0.2405	-0.0003	-0.0790
H15	0.1786	0.0930	0.2772
C16	0.3198	0.0997	0.1091
C17	-0.1599	-0.0409	-0.2413
C18	-0.1127	-0.0117	0.0033
H19	0.1956	0.2579	0.2143
H20	-0.0199	0.0233	-0.3861
H21	-0.3080	-0.2397	0.1811
C22	0.1079	0.1052	0.0730
H23	0.2116	-0.0875	0.0727
H24	-0.2558	-0.0868	-0.2229
C25	0.1983	0.1525	0.1883
H26	-0.3066	-0.0041	0.1036
C27	-0.0238	0.0420	0.1098

Bonds of each atom but hydrogen, with their lengths:
C1: O5 0.1429, C9 0.1460, C18 0.1487, H26 0.1085
O4: C27 0.1220
O5: C1 0.1429, C9 0.1431
C7: H14 0.1087, C16 0.1544, C22 0.1555, H23 0.1090
C8: H3 0.1084, C17 0.1451, C18 0.1349
C9: C1 0.1460, O5 0.1431, H10 0.1082, H21 0.1082
C11: H2 0.1081, C17 0.1340, H20 0.1083
C16: H6 0.1087, C7 0.1544, H13 0.1089, C25 0.1543
C17: C8 0.1451, C11 0.1340, H24 0.1079
C18: C1 0.1487, C8 0.1349, C27 0.1488
C22: C7 0.1555, H12 0.1091, C25 0.1540, C27 0.1506
C25: H15 0.1088, C16 0.1543, H19 0.1086, C22 0.1540
C27: O4 0.1220, C18 0.1488, C22 0.1506

Double bonds: O4=C27, C8=C18, C11=C17

SMILES: C=C/C=C(/C(=O)C1CCC1)[C@@H]1CO1

Atoms in the order of the SMILES: C11, C17, C8, C18, C27, O4, C22, C25, C16, C7, C1, C9, O5


atom	x (nm)	y (nm)	z (nm)
C1	-0.2678	0.1627	-0.0129
C2	0.2961	-0.2764	-0.1070
H3	-0.2984	0.1415	-0.1149
C4	0.1921	-0.1808	-0.1211
H5	0.1576	-0.1413	-0.2154
C6	0.3222	-0.3064	0.0237
H7	-0.3483	0.1284	0.0527
N8	0.0302	0.0349	0.1322
H9	0.0983	0.0410	0.2058
H10	0.3495	-0.3202	-0.1898
H11	-0.1388	0.2913	0.1434
S12	0.2194	-0.2205	0.1300
C13	0.0348	-0.0440	0.0223
H14	-0.1067	-0.0551	-0.1461
C15	0.1409	-0.1402	-0.0006
H16	0.3954	-0.3748	0.0631
C17	-0.1417	0.0898	0.0203
C18	-0.2639	0.3145	0.0019
N19	-0.0762	0.1168	0.1332
O20	-0.1893	0.3635	0.1015
O21	-0.3288	0.3863	-0.0690
C22	-0.0763	-0.0108	-0.0530

Bonds of each atom but hydrogen, with their lengths:
C1: H3 0.1086, H7 0.1094, C17 0.1494, C18 0.1526
C2: C4 0.1420, C6 0.1366, H10 0.1078
C4: C2 0.1420, H5 0.1079, C15 0.1371
C6: C2 0.1366, S12 0.1710, H16 0.1077
N8: H9 0.1005, C13 0.1354, N19 0.1343
S12: C6 0.1710, C15 0.1722
C13: N8 0.1354, C15 0.1450, C22 0.1383
C15: C4 0.1371, S12 0.1722, C13 0.1450
C17: C1 0.1494, N19 0.1333, C22 0.1406
C18: C1 0.1526, O20 0.1337, O21 0.1200
N19: N8 0.1343, C17 0.1333
O20: H11 0.0976, C18 0.1337
O21: C18 0.1200
C22: C13 0.1383, H14 0.1075, C17 0.1406

Double bond: C18=O21
Aromatic bonds: C2:C4, C2:C6, C4:C15, C6:S12, N8:C13, N8:N19, S12:C15, C13:C22, C17:N19, C17:C22

SMILES: O=C(O)Cc1cc(-c2cccs2)[nH]n1

Atoms in the order of the SMILES: O21, C18, O20, C1, C17, C22, C13, C15, C4, C2, C6, S12, N8, N19